**Calculated enthalpies of isomers (gas phase, 298.15 K)**

C7H9NOS (±0.2 kcal/mol):

isomer             relative enthalpy (kcal/mol)
NC/C(O)=C/c1cccs1  0.0
NC/C(O)=C\c1cccs1  2.1

C15H20OS (±0.3 kcal/mol):

isomer                                    relative enthalpy (kcal/mol)
c1ccc(O[C@@H]2CCC[C@@H]3CCS[C@H]3C2)cc1   0.0
c1ccc(O[C@@H]2CCC[C@H]3CCS[C@H]3C2)cc1    0.0
c1ccc(O[C@@H]2CCC[C@H]3CCS[C@@H]3C2)cc1   0.2
c1ccc(O[C@@H]2CCC[C@@H]3CCS[C@@H]3C2)cc1  1.7

C12H14N4O4S2 (±0.3 kcal/mol):

isomer                                              relative enthalpy (kcal/mol)
O=Cc1nc2cc(NS(=O)(=O)[C@@H]3CCS[C@H]3NO)ccc2[nH]1   0.0
O=Cc1nc2cc(NS(=O)(=O)[C@@H]3CCS[C@@H]3NO)ccc2[nH]1  0.1

C9H16O3S (±0.2 kcal/mol):

isomer                                relative enthalpy (kcal/mol)
C[S@@](=O)[C@H]1CC[C@H](CC(=O)O)CC1   0.0
C[S@@](=O)[C@H]1CC[C@@H](CC(=O)O)CC1  0.4

C6H8BNO3 (±0.5 kcal/mol):

isomer                         relative enthalpy (kcal/mol)
OB(O)OCc1ccncc1                0.0
CC(=O)c1ccc(B(O)O)[nH]1        11.3
OCc1cnccc1B(O)O                25.6
COc1ccnc(B(O)O)c1              26.4
N#CC/C=C/C(=O)CB(O)O           33.7
OB(O)C/N=C/c1ccco1             45.6
OB(O)[N@@]1C[C@H]1c1ccco1      45.8
ONc1ccccc1B(O)O                52.1
OB(O)[C@@H]1N[C@H]1c1ccco1     56.9
C=C(C#N)CO/C=C/B(O)O           58.1
C#CC[C@@H]1NC(=O)[C@@H]1B(O)O  60.8
C#CCCC(=O)/N=C\B(O)O           70.3

C11H18N2O2S (±0.3 kcal/mol):

isomer                                              relative enthalpy (kcal/mol)
NC(=O)[C@@H]1S[C@H]2CCC[C@@H]2[C@@]2(O)CCN[C@@H]12  0.0
NC(=O)[C@@H]1S[C@H]2CCC[C@@H]2[C@@]2(O)CCN[C@H]12   1.0
NC(=O)[C@@H]1S[C@H]2CCC[C@H]2[C@@]2(O)CCN[C@@H]12   2.2
NC(=O)[C@@H]1S[C@H]2CCC[C@@H]2[C@]2(O)CCN[C@@H]12   7.1

C18H26FN3S (±0.3 kcal/mol):

isomer                                                  relative enthalpy (kcal/mol)
Nc1ccc(F)c(S[C@@]23CCCN[C@@H]2C[C@H]2CCNCC[C@H]23)c1    0.0
Nc1ccc(F)c(S[C@@]23CCCN[C@@H]2C[C@H]2CCNCC[C@@H]23)c1   0.0
Nc1ccc(F)c(S[C@@]23CCCN[C@@H]2C[C@@H]2CCNCC[C@@H]23)c1  3.6
Nc1ccc(F)c(S[C@@]23CCCN[C@H]2C[C@@H]2CCNCC[C@@H]23)c1   5.2

C12H15NO (±0.6 kcal/mol):

isomer                    relative enthalpy (kcal/mol)
CC(=O)CCC(=N)Cc1ccccc1    0.0
C=C(C)C(=N)Cc1ccc(OC)cc1  22.4
C=C(C)CC(=N)c1ccc(OC)cc1  22.8
Cc1ccc(CC(=C=O)N(C)C)cc1  31.8
COc1ccc(CC(=N)C2CC2)cc1   32.5
C=C(CO/C=C\CN)c1ccccc1    34.7
C=C(/C=C/N(C)C)Oc1ccccc1  35.0
C=C(/C=C/Oc1ccccc1)N(C)C  39.7